## Bond dissociation enthalpies, calculated (gas phase, 298.15 K, some bonds left out, ±0.5 kcal/mol)

### Cc1ccc(N2C(=O)CC(=O)NC2=O)cc1

bond	radicals formed	bond dissociation enthalpy (kcal/mol)
C-C	methyl radical ([CH3]) + O=C1CC(=O)N(c2cc[c]cc2)C(=O)N1	104.0
C-N	Cc1cc[c]cc1 + O=C1CC(=O)NC(=O)[N]1	115.5
C-H	[CH2]c1ccc(N2C(=O)CC(=O)NC2=O)cc1 + hydrogen atom ([H])	89.7
C-H	Cc1[c]cc(N2C(=O)CC(=O)NC2=O)cc1 + hydrogen atom ([H])	113.0
C-H	Cc1c[c]c(N2C(=O)CC(=O)NC2=O)cc1 + hydrogen atom ([H])	114.2
C-H	Cc1ccc(N2C(=O)[CH]C(=O)NC2=O)cc1 + hydrogen atom ([H])	91.4
N-H	Cc1ccc(N2C(=O)CC(=O)[N]C2=O)cc1 + hydrogen atom ([H])	118.6

### C=CONC1C(O)CCCC1C#N

bond	radicals formed	bond dissociation enthalpy (kcal/mol)
C-O	vinyl radical ([CH]=C) + N#CC1CCCC(O)C1N[O]	72.7
N-O	C=C[O] + N#CC1CCCC(O)C1[NH]	35.1
C-N	C=CO[NH] + N#CC1[CH]C(O)CCC1	76.2
C-O	C=CONC1[CH]CCCC1C#N + hydroxyl radical ([OH])	98.8
C-C	C=CONC1[CH]CCCC1O + [C]#N	121.3
C-H	[CH]=CONC1C(O)CCCC1C#N + hydrogen atom ([H])	113.1
C-H	C=[C]ONC1C(O)CCCC1C#N + hydrogen atom ([H])	112.0
N-H	C=CO[N]C1C(O)CCCC1C#N + hydrogen atom ([H])	85.1
C-H	C=CON[C]1C(O)CCCC1C#N + hydrogen atom ([H])	96.1
C-H	C=CONC1[C](O)CCCC1C#N + hydrogen atom ([H])	95.2
O-H	C=CONC1C([O])CCCC1C#N + hydrogen atom ([H])	107.6
C-H	C=CONC1C(O)[CH]CCC1C#N + hydrogen atom ([H])	100.6
C-H	C=CONC1C(O)C[CH]CC1C#N + hydrogen atom ([H])	100.9
C-H	C=CONC1C(C#N)[CH]CCC1O + hydrogen atom ([H])	102.1
C-H	C=CONC1[C](C#N)CCCC1O + hydrogen atom ([H])	92.3

### C#CC=CC[N+](=O)[O-]

bond	radicals formed	bond dissociation enthalpy (kcal/mol)
C-C	[C]#C + [CH]=CC[N+](=O)[O-]	138.7
C-C	[CH]=CC#C + [CH2][N+](=O)[O-]	102.7
C-H	[C]#CC=CC[N+](=O)[O-] + hydrogen atom ([H])	132.0
C-H	C#C[C]=CC[N+](=O)[O-] + hydrogen atom ([H])	102.5
C-H	C#CC=[C]C[N+](=O)[O-] + hydrogen atom ([H])	113.0
C-H	C#CC=C[CH][N+](=O)[O-] + hydrogen atom ([H])	80.7
C-N	C#CC=C[CH2] + O=[N+][O-]	41.4

### CC(=O)CPCOC(F)(F)F

bond	radicals formed	bond dissociation enthalpy (kcal/mol)
C-C	methyl radical ([CH3]) + O=[C]CPCOC(F)(F)F	85.4
C-C	acetyl radical (C[C]=O) + [CH2]PCOC(F)(F)F	81.0
C-P	[CH2]C(C)=O + FC(F)(F)OC[PH]	69.0
C-P	CC(=O)C[PH] + [CH2]OC(F)(F)F	71.7
C-O	[CH2]PCC(C)=O + [O]C(F)(F)F	91.9
C-O	CC(=O)CPC[O] + F[C](F)F	97.2
C-F	CC(=O)CPCO[C](F)F + fluorine atom ([F])	128.4
C-H	[CH2]C(=O)CPCOC(F)(F)F + hydrogen atom ([H])	96.4
C-H	CC(=O)[CH]PCOC(F)(F)F + hydrogen atom ([H])	90.4
P-H	CC(=O)C[P]COC(F)(F)F + hydrogen atom ([H])	82.2
C-H	CC(=O)CP[CH]OC(F)(F)F + hydrogen atom ([H])	96.8

### CS(=O)(=O)COC(=O)C(N)O

bond	radicals formed	bond dissociation enthalpy (kcal/mol)
C-S	methyl radical ([CH3]) + NC(O)C(=O)OC[S](=O)=O	73.4
C-S	C[S](=O)=O + [CH2]OC(=O)C(N)O	67.9
C-O	CS(=O)(=O)C[O] + NC(O)[C]=O	101.7
C-C	CS(=O)(=O)CO[C]=O + N[CH]O	90.2
C-N	CS(=O)(=O)COC(=O)[CH]O + amino radical ([NH2])	76.3
C-O	CS(=O)(=O)COC(=O)[CH]N + hydroxyl radical ([OH])	79.1
C-H	[CH2]S(=O)(=O)COC(=O)C(N)O + hydrogen atom ([H])	105.0
C-H	CS(=O)(=O)[CH]OC(=O)C(N)O + hydrogen atom ([H])	100.7
C-H	CS(=O)(=O)COC(=O)[C](N)O + hydrogen atom ([H])	77.9
N-H	CS(=O)(=O)COC(=O)C([NH])O + hydrogen atom ([H])	103.7
O-H	CS(=O)(=O)COC(=O)C(N)[O] + hydrogen atom ([H])	109.9